# Calculated geometry (gas phase, Å, at the energy minimum)

35
C11H18N2O3S
H -2.2576 -2.1600 -1.3426
C -1.5339 -0.4410 -2.3206
H -2.1341 -2.2504 -3.1910
O 2.5043 -0.7635 0.0478
C -1.3640 0.5114 -1.1613
S -1.3791 -0.3443 0.4742
H -2.6690 1.8687 -2.1732
H 2.2346 0.5689 2.6673
H 1.2495 0.7628 0.7032
H -3.4250 0.9593 -0.8677
H -2.0038 2.3854 0.7499
H 3.9486 -1.0392 2.1962
H -0.6479 3.2063 -0.9990
C 0.2450 -1.0912 0.2915
H 1.8144 1.2796 -1.6664
C 1.0501 0.5538 -1.4002
H -1.2870 0.0164 -3.2740
C 2.3697 -1.7440 1.1134
H 0.1031 -0.3093 2.7266
C -2.5260 1.5098 -1.1521
C 2.1349 -0.4636 3.0326
C 1.2885 -0.0446 -0.0369
O -1.4548 3.6795 -0.7775
H 0.2109 -1.8117 -0.5299
C -1.9979 -1.6868 -2.2796
H 2.3458 -0.4753 4.1010
N 0.8139 -1.0273 2.7581
H -3.2957 3.2161 -0.1167
O -0.1796 1.2796 -1.3579
C -2.3373 2.7142 -0.2384
H 0.5032 -2.7896 1.6338
N 3.0132 -1.3915 2.3369
H 2.7695 -2.6723 0.7149
C 0.8746 -1.7750 1.4983
H 1.0188 -0.2311 -2.1607
SMILES: C=C[C@]1(CCO)OC[C@@H]2O[C@H]3NCN[C@H]3[C@H]2S1